Bond dissociation enthalpy by substituent, computed (isolated molecules, 298.15 K, ±0.6 kcal/mol)

substituent: molecule | product | bond dissociation enthalpy (kcal/mol)
vinyl: C=Cc1cccc(C(=O)NCNC(C)=O)c1 | C=Cc1[c]c(C(=O)NCNC(C)=O)ccc1 + [H] | 110.8
ethyl: CCc1cccc(C(=O)NCNC(C)=O)c1 | CCc1[c]c(C(=O)NCNC(C)=O)ccc1 + [H] | 111.1
mercapto: CC(=O)NCNC(=O)c1cccc(S)c1 | CC(=O)NCNC(=O)c1[c]c(S)ccc1 + [H] | 111.9
hydroxymethyl: CC(=O)NCNC(=O)c1cccc(CO)c1 | CC(=O)NCNC(=O)c1[c]c(CO)ccc1 + [H] | 112.1
carbamoyl: CC(=O)NCNC(=O)c1cccc(C(N)=O)c1 | CC(=O)NCNC(=O)c1[c]c(C(N)=O)ccc1 + [H] | 112.5
chloro: CC(=O)NCNC(=O)c1cccc(Cl)c1 | CC(=O)NCNC(=O)c1[c]c(Cl)ccc1 + [H] | 113.2
cyano: CC(=O)NCNC(=O)c1cccc(C#N)c1 | CC(=O)NCNC(=O)c1[c]c(C#N)ccc1 + [H] | 113.3
tert-butyl: CC(=O)NCNC(=O)c1cccc(C(C)(C)C)c1 | CC(=O)NCNC(=O)c1[c]c(C(C)(C)C)ccc1 + [H] | 113.4
hydroxy: CC(=O)NCNC(=O)c1cccc(O)c1 | CC(=O)NCNC(=O)c1[c]c(O)ccc1 + [H] | 114.0
methylthio: CSc1cccc(C(=O)NCNC(C)=O)c1 | CSc1[c]c(C(=O)NCNC(C)=O)ccc1 + [H] | 114.2
fluoro: CC(=O)NCNC(=O)c1cccc(F)c1 | CC(=O)NCNC(=O)c1[c]c(F)ccc1 + [H] | 114.3
ethynyl: C#Cc1cccc(C(=O)NCNC(C)=O)c1 | C#Cc1[c]c(C(=O)NCNC(C)=O)ccc1 + [H] | 116.1